# Proton affinities (computed, isolated molecules, 298.15 K, ±0.02 eV)

## CSCC=CCC1CC1

ion formed: atom; proton affinity (eV)
C[SH+]CC=CCC1CC1: S; 8.865

## CSCC=CCC=O

C[SH+]CC=CCC=O: S; 8.903

## CSCC=CCCN

CSCC=CCC[NH3+]: N; 9.786
C[SH+]CC=CCCN: S; 8.935

## CSCC=CCCl

C[SH+]CC=CCCl: S; 8.689

## CSCC=CCN(C)C

CSCC=CC[NH+](C)C: N; 10.251
C[SH+]CC=CCN(C)C: S; 8.836

## CSCC=CCN=[N+]=[N-]

C[SH+]CC=CCN=[N+]=[N-]: S; 8.673

## CSCC=CCOO

C[SH+]CC=CCOO: S; 8.874

## CSCC=CCS

C[SH+]CC=CCS: S; 8.782
CSCC=CC[SH2+]: S; 8.262